Molecules relaxed and distorted: calculated positions (Å); atoms in the order of the SMILES, hydrogens last

O=[N+]([O-])c1ccc([C@@H](CO)c2ccccc2)cc1:

Relaxed:
31
positions
O 0.551 -4.146 -3.587
N -0.053 -3.099 -3.765
O -0.817 -2.884 -4.694
C 0.155 -2.020 -2.791
C -0.515 -0.823 -2.963
C -0.315 0.195 -2.036
C 0.547 0.015 -0.955
C 0.799 1.083 0.087
C 0.353 2.492 -0.321
O -1.051 2.649 -0.388
C 0.192 0.726 1.430
C -1.051 0.097 1.522
C -1.623 -0.162 2.764
C -0.959 0.201 3.930
C 0.282 0.826 3.849
C 0.849 1.088 2.608
C 1.205 -1.211 -0.815
C 1.021 -2.236 -1.728
H -1.180 -0.699 -3.802
H -0.851 1.126 -2.148
H 1.883 1.143 0.229
H 0.788 3.206 0.383
H 0.732 2.726 -1.315
H -1.413 2.439 0.478
H -1.565 -0.204 0.619
H -2.584 -0.653 2.818
H -1.400 -0.007 4.894
H 0.807 1.106 4.751
H 1.816 1.572 2.550
H 1.871 -1.362 0.026
H 1.527 -3.183 -1.633

46.8 kJ/mol higher:
31
positions
O 0.557 -4.145 -3.625
N -0.034 -3.113 -3.788
O -0.819 -2.870 -4.669
C 0.161 -2.035 -2.791
C -0.573 -0.856 -2.923
C -0.273 0.208 -2.069
C 0.515 0.046 -0.934
C 0.776 1.087 0.084
C 0.325 2.480 -0.321
O -1.064 2.676 -0.415
C 0.199 0.722 1.434
C -1.058 0.138 1.519
C -1.638 -0.170 2.741
C -0.980 0.194 3.937
C 0.268 0.817 3.863
C 0.874 1.077 2.609
C 1.191 -1.178 -0.796
C 1.063 -2.211 -1.677
H -1.217 -0.699 -3.801
H -0.845 1.075 -2.108
H 1.873 1.167 0.242
H 0.748 3.179 0.408
H 0.737 2.686 -1.330
H -1.421 2.422 0.479
H -1.562 -0.171 0.587
H -2.575 -0.677 2.807
H -1.369 0.022 4.903
H 0.772 1.087 4.792
H 1.819 1.577 2.582
H 1.870 -1.366 0.048
H 1.545 -3.164 -1.621

CC#CCC[C@@H](Cl)[S@](C)=O:

34.2 kJ/mol higher:
21
positions
C -3.651 -0.481 0.282
C -2.299 -1.006 0.403
C -1.206 -1.508 0.593
C 0.154 -2.019 0.684
C 1.183 -1.241 -0.126
C 1.167 0.271 0.164
Cl 1.806 0.585 1.798
S 2.304 1.026 -1.025
C 1.781 2.770 -0.595
O 1.718 0.822 -2.335
H -3.626 0.571 0.177
H -4.301 -0.735 1.153
H -4.128 -0.891 -0.618
H 0.462 -1.977 1.770
H 0.205 -3.072 0.407
H 2.152 -1.662 -0.049
H 0.857 -1.313 -1.212
H 0.233 0.710 0.077
H 2.345 3.426 -1.279
H 0.742 2.822 -0.797
H 2.024 2.973 0.451

Relaxed:
21
positions
C -3.655 -0.503 0.290
C -2.305 -1.037 0.445
C -1.197 -1.496 0.579
C 0.167 -2.009 0.711
C 1.161 -1.239 -0.161
C 1.194 0.239 0.163
Cl 1.813 0.544 1.806
S 2.299 1.089 -1.020
C 1.796 2.761 -0.602
O 1.727 0.807 -2.358
H -3.632 0.579 0.176
H -4.264 -0.739 1.161
H -4.138 -0.926 -0.589
H 0.476 -1.956 1.755
H 0.190 -3.060 0.424
H 2.161 -1.657 -0.036
H 0.884 -1.326 -1.212
H 0.203 0.685 0.089
H 2.354 3.419 -1.262
H 0.729 2.851 -0.796
H 2.037 2.974 0.436